Acidities of CN(C)N1CCOC(N)C1 (calculated, isolated molecules, 298.15 K, from a machine-learned potential, ±2 kJ/mol):

ion formed,atom,deprotonation enthalpy (kJ/mol)
CN(C)N1CCOC([NH-])C1,N,1610.3